# Electron affinities of radicals, computed (isolated molecules, 298.15 K, ±0.6 kcal/mol)

| radical | anion | electron affinity (kcal/mol) |
| --- | --- | --- |
| [O]B(O)OC[SiH3] | [O-]B(O)OC[SiH3] | 78.9 |
| N#C[C]1CCC(CN)CC1CO | N#C[C-]1CCC(CN)CC1CO | 33.8 |
| N#CC1CCC(C[NH])CC1CO | N#CC1CCC(C[NH-])CC1CO | 27.2 |
| N#CC1CCC(CN)CC1C[O] | N#CC1CCC(CN)CC1C[O-] | 54.9 |
| [CH2]C(=O)NCOC(=O)O | [CH2-]C(=O)NCOC(=O)O | 46.4 |
| CC(=O)[N]COC(=O)O | CC(=O)[N-]COC(=O)O | 87.7 |
| CC(=O)NCOC([O])=O | CC(=O)NCOC(=O)[O-] | 94.1 |
| [CH2]C(=O)Nc1c[nH]c2cc(F)ccc12 | [CH2-]C(=O)Nc1c[nH]c2cc(F)ccc12 | 40.7 |
| CC(=O)[N]c1c[nH]c2cc(F)ccc12 | CC(=O)[N-]c1c[nH]c2cc(F)ccc12 | 55.9 |
| CC(=O)NC1=C[N]c2cc(F)ccc21 | CC(=O)Nc1c[n-]c2cc(F)ccc12 | 62.0 |
| [CH2]C(=O)Nc1nc(C(=O)C(=O)OCF)nnc1C(F)(F)F | [CH2-]C(=O)Nc1nc(C(=O)C(=O)OCF)nnc1C(F)(F)F | 71.5 |
| CC(=O)[N]c1nc(C(=O)C(=O)OCF)nnc1C(F)(F)F | CC(=O)[N-]c1nc(C(=O)C(=O)OCF)nnc1C(F)(F)F | 107.1 |
| O=S(=O)([CH]CO)NCCc1ccccc1 | O=S(=O)([CH-]CO)NCCc1ccccc1 | 50.9 |
| O=S(=O)(CCO)[N]CCc1ccccc1 | O=S(=O)(CCO)[N-]CCc1ccccc1 | 77.7 |
| C[N]c1cccc(C#CNC(C)=O)c1S(N)(=O)=O | C[N-]c1cccc(C#CNC(C)=O)c1S(N)(=O)=O | 67.1 |
| CNc1cccc(C#C[N]C(C)=O)c1S(N)(=O)=O | CNc1cccc(C#C[N-]C(C)=O)c1S(N)(=O)=O | 75.7 |
| [CH2]C(=O)NC#Cc1cccc(NC)c1S(N)(=O)=O | [CH2-]C(=O)NC#Cc1cccc(NC)c1S(N)(=O)=O | 62.6 |
| CNc1cccc(C#CNC(C)=O)c1S([NH])(=O)=O | CNc1cccc(C#CNC(C)=O)c1S([NH-])(=O)=O | 87.4 |